Computed enthalpies of isomers (isolated molecules, 298.15 K, ±0.011 eV)

C6H5ClOS

isomer: enthalpy above the lowest of these (eV)
Cl[C@H]1O[C@H]1c1cccs1: 0.037
Cl[C@H]1O[C@@H]1c1cccs1: 0.000

C18H22ClNO2S

O=Cc1c(Cl)cccc1O[C@H]1CC[C@@H]2SCCC[C@]23NCC[C@H]13: 0.000
O=Cc1c(Cl)cccc1O[C@H]1CC[C@H]2SCCC[C@]23NCC[C@@H]13: 0.241
O=Cc1c(Cl)cccc1O[C@H]1CC[C@H]2SCCC[C@@]23NCC[C@@H]13: 0.070
O=Cc1c(Cl)cccc1O[C@H]1CC[C@H]2SCCC[C@@]23NCC[C@H]13: 0.858